Proton affinities, calculated (isolated molecules, 298.15 K, from a machine-learned potential, ±0.4 kcal/mol)

**C=C=CCC=O**

| ion formed | atom | proton affinity (kcal/mol) |
| --- | --- | --- |
| C=C=CCC=[OH+] | O | 190.1 |

**C=CC=CS(C)=O**

| ion formed | atom | proton affinity (kcal/mol) |
| --- | --- | --- |
| C=CC=CS(C)=[OH+] | O | 216.0 |